**Computed geometry (isolated molecules, Å, at the energy minimum)**

18
C6H8F3N
F -0.3546 -1.2328 -3.9020
F 0.2317 -2.4094 -2.1942
H 0.1766 2.2346 1.7735
C -0.2229 0.1448 2.2478
F 1.7294 -1.5717 -3.4981
H 0.0920 -0.9923 -0.2954
H 0.5535 0.0730 3.0122
H -2.2386 0.4790 2.2656
C 0.1355 1.2550 1.3128
N -1.4742 0.4824 2.9279
H -1.6898 -0.2089 3.6329
C 0.3366 -0.0620 -0.7887
H -0.2480 -0.8159 1.7282
C 0.5470 -1.3283 -2.9130
H 0.6152 2.0654 -0.5489
H 0.8448 0.8100 -2.6555
C 0.3742 1.1600 -0.0046
C 0.5916 -0.0830 -2.1004

Structure: NC/C=C\C=C\C(F)(F)F

25
C9H15N
H 3.2328 -3.3928 1.2820
H 3.0828 -3.6485 3.6156
C 2.0736 -1.6134 1.2137
C 0.5760 -0.0237 0.0688
C -1.5201 1.6349 -2.5271
H -3.4810 2.7726 -2.4844
H -1.3751 -0.4983 -0.5242
C -2.4729 2.7623 -2.0776
H 2.0505 -2.3991 3.7565
C -0.9642 1.5839 -1.0794
H -2.0711 0.7215 -2.7531
C -0.6059 0.2704 -0.4917
H 1.5342 -3.6067 1.6971
H 2.8523 -0.8596 1.2685
H 1.3498 0.7373 0.1041
C 0.8960 -1.3153 0.6493
H -2.0198 3.7417 -2.2239
H -0.8152 1.8348 -3.3310
H -2.2198 3.0041 0.1720
H 0.1195 -2.0741 0.6142
H -0.1311 2.2821 -0.9800
N 2.8197 -2.7615 3.2084
C -2.2805 2.2698 -0.6282
H -3.0263 1.5179 -0.3680
C 2.3958 -2.9403 1.8182

Structure: NC/C=C/C=C/C1CCC1

25
C9H15N
H 2.0705 -2.2860 1.7957
N -3.9853 0.6410 -2.4761
H -4.2738 0.9738 -3.3860
H 2.0241 -2.5507 0.0411
H 0.3294 -0.5757 2.5927
H -0.4943 0.5362 -0.9887
H -3.7117 -0.3266 -2.5863
H -1.9600 1.3696 -2.6149
C -1.2766 0.5598 -0.2384
H -1.7640 0.1914 1.8288
H 3.9164 -0.9153 -0.2338
C 2.2296 -1.8217 0.8220
H 3.0658 1.1689 0.8877
H -3.2988 1.0003 0.1312
H -3.1684 2.4690 -1.9568
C -2.8518 1.4241 -1.9803
H 2.7772 0.2367 2.3704
C 3.5650 -1.0498 0.7880
H 1.3429 -0.1817 -0.2908
C -0.9504 0.1391 1.1139
C 0.2442 -0.2984 1.5460
C 1.4884 -0.4603 0.7522
H 4.3840 -1.4190 1.4003
C -2.4960 0.9830 -0.5989
C 2.7934 0.1921 1.2810

Structure: NC/C=C/C=C\C1CCC1

20
C7H11NO
H 1.0679 1.6953 -0.9063
O 2.3042 1.1276 -3.2434
C 1.0161 0.6519 -2.8184
C 1.1434 1.8289 -3.6823
C -0.2616 -0.0088 0.7262
H 0.9222 1.7396 -4.7381
C 0.0539 -0.1399 -0.6838
H 0.1824 -2.0268 3.5783
H -2.3671 -0.7370 2.9896
C 0.7181 0.7879 -1.3867
N -0.8277 -1.9769 3.5975
H 0.0851 0.8912 1.2251
C -0.9495 -0.9223 1.4232
H -1.2877 -1.8309 0.9358
H 0.7201 -0.2838 -3.2798
C -1.2825 -0.7898 2.8728
H -0.2779 -1.0458 -1.1814
H 1.0134 2.8126 -3.2481
H -0.8693 0.1519 3.2510
H -1.1036 -1.9251 4.5686

Structure: NC/C=C/C=C/[C@H]1CO1

20
C7H11NO
C -0.0161 1.0829 -1.7465
H 1.9892 -2.3916 2.2850
C 0.5662 -1.0092 2.7635
C -2.1640 0.9661 -3.1114
H 1.4767 1.5585 -0.3747
H -0.5765 -0.6714 0.3269
H -0.2987 -1.6065 2.4732
C -1.2096 0.3449 -2.1873
H -1.5853 -0.4381 -1.5422
H 2.4410 -1.4017 3.4861
H 0.2875 -0.4689 3.6697
C 0.2508 0.0094 0.4919
C 0.6123 0.9340 -0.5689
O -1.2357 -0.0057 -3.5826
H -3.1987 0.6481 -3.0982
H -1.9786 1.9776 -3.4510
N 1.6557 -1.9216 3.1168
H 0.3644 1.8020 -2.4619
C 0.8937 -0.0428 1.6671
H 1.7256 0.6340 1.8446

Structure: NC/C=C/C=C\[C@H]1CO1

20
C7H11NO
C 0.0939 0.9173 1.4959
N 0.3806 -0.2850 -3.8873
C 0.3224 0.4988 0.2396
C 0.9784 -0.5970 -2.5871
H -0.2307 0.5163 -3.8011
C -0.3698 -0.5902 -0.4302
H -0.7052 -1.8695 -2.0463
H -1.1857 -1.0579 0.1053
O -1.5144 1.2972 3.3119
H 1.0881 1.0193 -0.3199
H 1.5425 0.2315 -2.1521
C -0.0927 -1.0656 -1.6556
H 1.0980 -0.0390 -4.5556
C -0.6032 0.3628 3.8812
H 1.6850 -1.4148 -2.7441
H 0.3298 0.7880 4.2301
H -1.0520 -0.3922 4.5140
H -1.5507 -0.4184 2.0751
C -0.8777 0.3457 2.4404
H 0.6633 1.7527 1.8858

Structure: NC/C=C\C=C/[C@H]1CO1